Calculated reaction enthalpies from bond strengths (gas phase, 298.15 K, bond dissociation enthalpies in kJ/mol, ±2 kJ/mol)

CN(C)c1ccc([N+](=O)[O-])o1 + ClCl -> Cl + CN(CCl)c1ccc([N+](=O)[O-])o1: ΔH -131 kJ/mol
  broken: H-C in CN(C)c1ccc([N+](=O)[O-])o1 387, Cl-Cl in ClCl 242
  formed: H-Cl in Cl 431, C-Cl in CN(CCl)c1ccc([N+](=O)[O-])o1 329

COC(=O)c1ccc(C(=O)O)o1 + O -> COO + O=Cc1ccc(C(=O)O)o1: ΔH 348 kJ/mol
  broken: O-C in COC(=O)c1ccc(C(=O)O)o1 421, O-H in O 496
  formed: O-O in COO 184, C-H in O=Cc1ccc(C(=O)O)o1 385